Bond strengths (computed, gas phase, 298.15 K, ±0.019 eV)

NCC(Cl)C[SiH3]

bond: radicals formed; bond dissociation enthalpy (eV)
C-N: amino radical, [NH2] + [CH2]C(Cl)C[SiH3]; 3.739
C-C: [CH2]N + [SiH3]C[CH]Cl; 3.489
C-Cl: NC[CH]C[SiH3] + chlorine atom, [Cl]; 3.653
C-C: NC[CH]Cl + [CH2][SiH3]; 3.729
C-Si: [CH2]C(Cl)CN + [SiH3]; 3.703
N-H: [NH]CC(Cl)C[SiH3] + hydrogen atom, [H]; 4.358
C-H: N[CH]C(Cl)C[SiH3] + hydrogen atom, [H]; 3.875
C-H: NC[C](Cl)C[SiH3] + hydrogen atom, [H]; 4.139
C-H: NCC(Cl)[CH][SiH3] + hydrogen atom, [H]; 4.240
Si-H: NCC(Cl)C[SiH2] + hydrogen atom, [H]; 4.013

NCC(N)CCC(=O)O

C-N: amino radical, [NH2] + [CH2]C(N)CCC(=O)O; 3.767
C-C: [CH2]N + N[CH]CCC(=O)O; 3.295
C-N: NC[CH]CCC(=O)O + amino radical, [NH2]; 3.815
C-C: N[CH]CN + [CH2]CC(=O)O; 3.572
C-C: [CH2]C(N)CN + [CH2]C(=O)O; 3.763
C-C: [CH2]CC(N)CN + O=[C]O; 4.050
C-O: NCC(N)CC[C]=O + hydroxyl radical, [OH]; 4.747
N-H: [NH]CC(N)CCC(=O)O + hydrogen atom, [H]; 4.307
C-H: N[CH]C(N)CCC(=O)O + hydrogen atom, [H]; 4.057
C-H: NC[C](N)CCC(=O)O + hydrogen atom, [H]; 3.939
N-H: [NH]C(CN)CCC(=O)O + hydrogen atom, [H]; 4.399
C-H: NCC(N)[CH]CC(=O)O + hydrogen atom, [H]; 4.342
C-H: NCC(N)C[CH]C(=O)O + hydrogen atom, [H]; 4.065
O-H: NCC(N)CCC([O])=O + hydrogen atom, [H]; 4.745

NCC(N)CN

C-N: amino radical, [NH2] + [CH2]C(N)CN; 3.734
C-C: [CH2]N + N[CH]CN; 3.251
C-N: NC[CH]CN + amino radical, [NH2]; 3.817
N-H: [NH]CC(N)CN + hydrogen atom, [H]; 4.302
C-H: N[CH]C(N)CN + hydrogen atom, [H]; 3.969
C-H: NC[C](N)CN + hydrogen atom, [H]; 3.853
N-H: [NH]C(CN)CN + hydrogen atom, [H]; 4.371

NCC(O)CC=O

C-N: amino radical, [NH2] + [CH2]C(O)CC=O; 3.818
C-C: [CH2]N + O=CC[CH]O; 3.509
C-O: NC[CH]CC=O + hydroxyl radical, [OH]; 4.300
C-C: NC[CH]O + [CH2]C=O; 3.454
C-C: [CH2]C(O)CN + formyl radical, [CH]=O; 3.691
N-H: [NH]CC(O)CC=O + hydrogen atom, [H]; 4.347
C-H: N[CH]C(O)CC=O + hydrogen atom, [H]; 4.019
C-H: NC[C](O)CC=O + hydrogen atom, [H]; 4.052
O-H: NCC([O])CC=O + hydrogen atom, [H]; 4.707
C-H: NCC(O)[CH]C=O + hydrogen atom, [H]; 4.017
C-H: NCC(O)C[C]=O + hydrogen atom, [H]; 3.904